## Calculated geometry and vibrations (isolated molecules, Å, at the energy minimum)

### N#Cc1ccc([C@H]2CC[C@@H]([N+](=O)[O-])C2)cc1, C12H12N2O2

28
N#Cc1ccc([C@H]2CC[C@@H]([N+](=O)[O-])C2)cc1
N 5.736 1.818 -1.286
C 4.708 1.400 -0.955
C 3.435 0.882 -0.546
C 3.365 -0.072 0.468
C 2.127 -0.565 0.859
C 0.952 -0.123 0.254
C -0.384 -0.655 0.696
C -1.328 0.409 1.275
C -2.695 -0.257 1.181
C -2.671 -0.948 -0.188
N -3.167 0.047 -1.206
O -2.374 0.862 -1.660
O -4.357 0.008 -1.474
C -1.207 -1.325 -0.434
C 1.037 0.831 -0.765
C 2.266 1.333 -1.164
H 4.271 -0.420 0.941
H 2.073 -1.305 1.647
H -0.206 -1.400 1.475
H -1.059 0.691 2.291
H -1.303 1.306 0.656
H -3.543 0.418 1.290
H -2.787 -1.035 1.940
H -3.374 -1.770 -0.266
H -0.889 -0.973 -1.412
H -1.090 -2.407 -0.417
H 0.135 1.181 -1.250
H 2.329 2.072 -1.949

Frequencies (harmonic, cm-1): 32, 41, 52, 68, 116, 156, 175, 229, 271, 300, 311, 326, 410, 436, 487, 501, 529, 552, 570, 633, 658, 673, 748, 752, 764, 817, 850, 861, 867, 875, 927, 944, 963, 976, 992, 1002, 1028, 1041, 1081, 1113, 1130, 1191, 1194, 1201, 1223, 1228, 1248, 1285, 1304, 1315, 1330, 1339, 1348, 1353, 1360, 1393, 1407, 1450, 1481, 1492, 1504, 1548, 1606, 1612, 1660, 2280, 3039, 3058, 3070, 3083, 3118, 3126, 3136, 3152, 3180, 3184, 3208, 3209
Zero-point energy: 140.3 kcal/mol
Entropy at 298.15 K (vibrations below 60 cm^-1 counted as 60): 489.3 J/(mol K)
Rotational constants (GHz): 1.476, 0.244, 0.222

### Nc1ccc(-c2ncccc2C(F)F)cc1, C12H10F2N2

26
Nc1ccc(-c2ncccc2C(F)F)cc1
N -3.858 -0.927 -2.295
C -2.706 -0.562 -1.603
C -2.112 0.686 -1.818
C -1.006 1.074 -1.084
C -0.442 0.227 -0.126
C 0.733 0.687 0.645
N 0.699 1.975 1.029
C 1.708 2.451 1.752
C 2.806 1.692 2.142
C 2.870 0.379 1.711
C 1.830 -0.135 0.942
C 1.950 -1.533 0.418
F 1.558 -2.441 1.362
F 3.251 -1.819 0.142
C -1.046 -1.012 0.095
C -2.164 -1.402 -0.630
H -3.985 -0.460 -3.177
H -4.010 -1.918 -2.370
H -2.530 1.354 -2.561
H -0.563 2.047 -1.245
H 1.633 3.493 2.036
H 3.590 2.128 2.743
H 3.722 -0.243 1.941
H 1.366 -1.711 -0.481
H -0.666 -1.672 0.863
H -2.629 -2.358 -0.428

Frequencies (harmonic, cm-1): 53, 62, 76, 92, 133, 177, 215, 258, 297, 306, 329, 360, 388, 420, 465, 516, 549, 568, 577, 580, 607, 644, 659, 738, 758, 796, 817, 835, 844, 852, 874, 968, 978, 985, 1003, 1028, 1055, 1068, 1082, 1092, 1101, 1145, 1150, 1203, 1213, 1257, 1293, 1313, 1321, 1339, 1361, 1389, 1411, 1462, 1482, 1493, 1563, 1614, 1629, 1640, 1656, 1674, 3130, 3172, 3175, 3177, 3200, 3202, 3206, 3218, 3575, 3680
Zero-point energy: 125.2 kcal/mol
Entropy at 298.15 K (vibrations below 60 cm^-1 counted as 60): 479.5 J/(mol K)
Rotational constants (GHz): 0.915, 0.348, 0.272

### c1nnc2cc3cnncc3nc2n1, C8H4N6

18
c1nnc2cc3cnncc3nc2n1
C -0.933 0.806 3.300
N 0.259 1.509 3.246
N 0.939 1.474 2.158
C 0.450 0.738 1.103
C 1.188 0.695 -0.077
C 0.667 -0.057 -1.118
C 1.282 -0.222 -2.400
N 0.787 -0.932 -3.367
N -0.418 -1.591 -3.179
C -1.040 -1.488 -2.044
C -0.567 -0.726 -0.924
N -1.287 -0.694 0.197
C -0.777 0.032 1.197
N -1.480 0.088 2.365
H -1.442 0.887 4.250
H 2.125 1.232 -0.149
H 2.225 0.268 -2.608
H -1.977 -2.021 -1.948

Frequencies (harmonic, cm-1): 92, 105, 224, 233, 253, 384, 404, 432, 464, 473, 519, 562, 623, 631, 659, 694, 782, 803, 824, 843, 903, 925, 951, 953, 966, 978, 986, 1015, 1154, 1188, 1249, 1284, 1297, 1320, 1385, 1395, 1421, 1450, 1467, 1506, 1574, 1594, 1610, 1658, 3167, 3191, 3197, 3210
Zero-point energy: 75.8 kcal/mol
Entropy at 298.15 K (vibrations below 60 cm^-1 counted as 60): 393.1 J/(mol K)
Rotational constants (GHz): 2.300, 0.478, 0.396

### C[Si](C)(C)[C@H](O)/C=C/C(=O)CN, C8H17NO2Si

29
C[Si](C)(C)[C@H](O)/C=C/C(=O)CN
C -1.825 2.423 -2.407
Si -0.786 1.753 -1.014
C -1.788 1.558 0.541
C 0.716 2.822 -0.723
C -0.183 0.016 -1.541
O -1.363 -0.761 -1.740
C 0.742 -0.552 -0.532
C 0.443 -1.526 0.336
C 1.440 -1.995 1.326
O 2.564 -1.539 1.400
C 0.969 -3.095 2.263
N 1.934 -3.561 3.233
H -2.241 3.399 -2.150
H -1.237 2.540 -3.318
H -2.651 1.746 -2.622
H -1.185 1.138 1.347
H -2.633 0.890 0.367
H -2.178 2.520 0.877
H 0.415 3.844 -0.487
H 1.314 2.453 0.111
H 1.356 2.864 -1.605
H 0.363 0.138 -2.486
H -1.098 -1.647 -2.001
H 1.736 -0.118 -0.480
H -0.540 -1.983 0.343
H 0.075 -2.731 2.777
H 0.630 -3.932 1.648
H 2.760 -3.887 2.748
H 2.252 -2.776 3.788

Frequencies (harmonic, cm-1): 30, 32, 50, 66, 110, 125, 136, 141, 153, 159, 168, 192, 200, 210, 226, 232, 271, 308, 328, 348, 425, 539, 603, 613, 671, 683, 706, 711, 740, 765, 770, 841, 869, 871, 882, 902, 923, 934, 966, 1016, 1077, 1117, 1148, 1170, 1173, 1282, 1287, 1290, 1297, 1303, 1324, 1373, 1389, 1394, 1455, 1461, 1462, 1462, 1467, 1471, 1479, 1671, 1679, 1753, 2974, 3028, 3029, 3030, 3031, 3068, 3109, 3112, 3113, 3115, 3122, 3123, 3152, 3173, 3505, 3579, 3797
Zero-point energy: 151.5 kcal/mol
Entropy at 298.15 K (vibrations below 60 cm^-1 counted as 60): 554.2 J/(mol K)
Rotational constants (GHz): 1.598, 0.335, 0.319

### C[Si](C)(C)[C@H](O)/C=C\C(=O)CN, C8H17NO2Si

29
C[Si](C)(C)[C@H](O)/C=C\C(=O)CN
C 1.837 -2.777 1.216
Si 0.413 -1.870 0.433
C -0.702 -3.058 -0.485
C -0.558 -0.915 1.705
C 1.179 -0.621 -0.809
O 2.086 0.233 -0.134
C 0.115 0.014 -1.618
C -0.528 1.195 -1.495
C -0.376 2.224 -0.455
O 0.308 2.113 0.553
C -1.196 3.485 -0.679
N -1.095 4.498 0.344
H 2.532 -2.071 1.670
H 1.486 -3.461 1.990
H 2.386 -3.362 0.477
H -1.559 -2.545 -0.924
H -1.087 -3.824 0.190
H -0.165 -3.567 -1.287
H -0.973 -1.593 2.454
H 0.073 -0.188 2.217
H -1.386 -0.374 1.246
H 1.785 -1.223 -1.494
H 1.558 0.918 0.310
H -0.233 -0.618 -2.430
H -1.286 1.420 -2.235
H -2.240 3.182 -0.798
H -0.900 3.903 -1.644
H -1.343 4.097 1.240
H -0.130 4.785 0.441

Frequencies (harmonic, cm-1): 31, 37, 62, 77, 116, 133, 143, 167, 167, 174, 176, 193, 198, 213, 243, 257, 308, 348, 386, 427, 553, 606, 623, 663, 680, 688, 703, 707, 743, 763, 772, 804, 865, 868, 874, 903, 917, 922, 954, 1008, 1090, 1119, 1143, 1173, 1178, 1266, 1287, 1288, 1295, 1325, 1375, 1395, 1454, 1456, 1457, 1461, 1462, 1467, 1471, 1477, 1483, 1637, 1679, 1730, 3024, 3025, 3030, 3031, 3032, 3072, 3106, 3109, 3110, 3112, 3122, 3125, 3131, 3162, 3507, 3582, 3582
Zero-point energy: 152.3 kcal/mol
Entropy at 298.15 K (vibrations below 60 cm^-1 counted as 60): 539.0 J/(mol K)
Rotational constants (GHz): 1.518, 0.408, 0.400

### CCNS(=O)(=O)CC(N)=O, C4H10N2O3S

20
CCNS(=O)(=O)CC(N)=O
C -1.259 -2.195 -1.754
C -0.114 -1.453 -1.096
N -0.531 -0.996 0.235
S 0.597 -0.454 1.264
O -0.083 -0.033 2.447
O 1.654 -1.408 1.303
C 1.282 1.029 0.534
C 0.188 2.059 0.357
N 0.152 3.042 1.289
O -0.593 1.986 -0.574
H -1.553 -3.054 -1.154
H -2.124 -1.544 -1.875
H -0.960 -2.542 -2.741
H 0.191 -0.606 -1.716
H 0.742 -2.108 -0.953
H -1.324 -0.367 0.218
H 2.080 1.342 1.204
H 1.696 0.765 -0.436
H -0.662 3.632 1.286
H 0.620 2.904 2.165

Frequencies (harmonic, cm-1): 14, 42, 68, 116, 147, 172, 256, 275, 308, 361, 422, 427, 448, 485, 519, 561, 583, 634, 721, 804, 826, 874, 907, 916, 974, 1086, 1099, 1146, 1164, 1170, 1200, 1250, 1312, 1388, 1397, 1404, 1424, 1463, 1469, 1504, 1509, 1524, 1640, 1764, 3029, 3047, 3088, 3114, 3132, 3141, 3157, 3544, 3590, 3720
Zero-point energy: 100.6 kcal/mol
Entropy at 298.15 K (vibrations below 60 cm^-1 counted as 60): 441.6 J/(mol K)
Rotational constants (GHz): 1.584, 0.932, 0.692